# Calculated reaction enthalpies from bond strengths (isolated molecules, 298.15 K, bond dissociation enthalpies in kcal/mol, ±0.5 kcal/mol)

C=CC1CC1 + OO → C=CC1CC1O + O
Broken: C-H in C=CC1CC1 107.3, O-O in OO 50.1
Formed: C-O in C=CC1CC1O 102.2, H-O in O 118.6
ΔH = 157.4 - 220.8 = -63.4 kcal/mol

CS(=O)(=O)OCC(=O)O + ClCl → Cl + O=C(O)COS(=O)(=O)CCl
Broken: H-C in CS(=O)(=O)OCC(=O)O 104.8, Cl-Cl in ClCl 57.8
Formed: H-Cl in Cl 103.0, C-Cl in O=C(O)COS(=O)(=O)CCl 80.3
ΔH = 162.6 - 183.3 = -20.7 kcal/mol